**Bond dissociation enthalpy by substituent, computed (isolated molecules, 298.15 K, ±2 kJ/mol)**

| substituent | molecule | product | bond dissociation enthalpy (kJ/mol) |
| --- | --- | --- | --- |
| 4-methoxyphenyl | COc1ccc(CCN(C)C)cc1 | [CH2]c1ccc(OC)cc1 + [CH2]N(C)C | 286.4 |
| phenyl | CN(C)CCc1ccccc1 | [CH2]N(C)C + [CH2]c1ccccc1 | 288.5 |
| dimethylamino | CN(C)CCN(C)C | [CH2]N(C)C + [CH2]N(C)C | 300.4 |
| tert-butyl | CN(C)CCC(C)(C)C | [CH2]N(C)C + [CH2]C(C)(C)C | 334.7 |
| ethyl | CCCCN(C)C | [CH2]CC + [CH2]N(C)C | 337.2 |
| methylsulfinyl | CN(C)CCS(C)=O | [CH2]N(C)C + [CH2]S(C)=O | 340.6 |
| aminomethyl | CN(C)CCCN | [CH2]N(C)C + [CH2]CN | 343.4 |
| nitro | CN(C)CC[N+](=O)[O-] | [CH2]N(C)C + [CH2][N+](=O)[O-] | 344.2 |

| substituent | molecule | product | bond dissociation enthalpy (kJ/mol) |
| --- | --- | --- | --- |
| mercapto | O=C(NCS)NCC(F)(F)F | O=C([N]CS)NCC(F)(F)F + [H] | 428.2 |
| ethynyl | C#CCNC(=O)NCC(F)(F)F | C#CC[N]C(=O)NCC(F)(F)F + [H] | 431.0 |
| cyclopropyl | O=C(NCC1CC1)NCC(F)(F)F | O=C([N]CC1CC1)NCC(F)(F)F + [H] | 432.7 |
| benzyl | O=C(NCCc1ccccc1)NCC(F)(F)F | O=C([N]CCc1ccccc1)NCC(F)(F)F + [H] | 436.5 |
| acetyl | CC(=O)CNC(=O)NCC(F)(F)F | CC(=O)C[N]C(=O)NCC(F)(F)F + [H] | 440.4 |
| methoxy | COCNC(=O)NCC(F)(F)F | COC[N]C(=O)NCC(F)(F)F + [H] | 442.0 |
| acetamido | CC(=O)NCNC(=O)NCC(F)(F)F | CC(=O)NC[N]C(=O)NCC(F)(F)F + [H] | 442.8 |
| chloro | O=C(NCCl)NCC(F)(F)F | O=C([N]CCl)NCC(F)(F)F + [H] | 443.8 |

| substituent | molecule | product | bond dissociation enthalpy (kJ/mol) |
| --- | --- | --- | --- |
| vinyl | C=CCC(C)CC(N)=O | [CH2]C=C + C[CH]CC(N)=O | 309.6 |
| amino | CC(CN)CC(N)=O | C[CH]CC(N)=O + [CH2]N | 347.1 |
| acetyl | CC(=O)CC(C)CC(N)=O | [CH2]C(C)=O + C[CH]CC(N)=O | 353.4 |
| tert-butyl | CC(CC(N)=O)CC(C)(C)C | C[CH]CC(N)=O + [CH2]C(C)(C)C | 360.3 |
| isopropyl | CC(C)CC(C)CC(N)=O | [CH2]C(C)C + C[CH]CC(N)=O | 366.5 |
| benzyl | CC(CCc1ccccc1)CC(N)=O | C[CH]CC(N)=O + [CH2]Cc1ccccc1 | 371.8 |
| aminomethyl | CC(CCN)CC(N)=O | C[CH]CC(N)=O + [CH2]CN | 372.4 |
| hydroxymethyl | CC(CCO)CC(N)=O | C[CH]CC(N)=O + [CH2]CO | 381.5 |